# Tautomers (calculated, gas phase, 298.15 K, ±1.9 kJ/mol)

tautomer A: tautomer B, ΔH (A to B) (kJ/mol), ΔG (A to B) (kJ/mol)
- O=[N+]([O-])C1COC(Cl)C1: [O-][N+](O)=C1COC(Cl)C1, 47, 46
- O=[N+]([O-])C1COC(O)C1: [O-][N+](O)=C1COC(O)C1, 48, 47
- O=[N+]([O-])C1COC(c2ccccc2)C1: [O-][N+](O)=C1COC(c2ccccc2)C1, 49, 48
- O=[N+]([O-])OC1CC([N+](=O)[O-])CO1: O=[N+]([O-])OC1CC(=[N+]([O-])O)CO1, 48, 47
- [N-]=[N+]=NC(=O)C1CC(C=O)CO1: [N-]=[N+]=NC(O)=C1CC(C=O)CO1, 71, 68
- [N-]=[N+]=NC(=O)C1CC(C=O)CO1: [N-]=[N+]=NC(O)=C1CC(=CO)CO1, 105, 102
- [N-]=[N+]=NC(=O)C1CC(C=O)CO1: [N-]=[N+]=NC(=O)C1CC(=CO)CO1, 36, 35
- [N-]=[N+]=NC(=O)C1CC(Cl)CO1: [N-]=[N+]=NC(O)=C1CC(Cl)CO1, 67, 65
- [N-]=[N+]=NC(=O)C1CCCO1: [N-]=[N+]=NC(O)=C1CCCO1, 67, 67
- C#COC(=O)CC(=O)O: C#COC(=O)C=C(O)O, 25, 30
- C#COC(=O)CC(=O)O: C#COC(O)=CC(=O)O, 31, 37
- C=C(C)OC(=O)CC(=O)O: C=C(C)OC(O)=CC(=O)O, 32, 36
- C=C(C)OC(=O)CC(=O)O: C=C(C)OC(=O)C=C(O)O, 30, 33
- C=COC(=O)CC(=O)O: C=COC(=O)C=C(O)O, 27, 31
- C=COC(=O)CC(=O)O: C=COC(O)=CC(=O)O, 31, 34
- CC(=O)COC(=O)CC(=O)O: CC(O)=COC(=O)CC(=O)O, 42, 40
- CC(=O)COC(=O)CC(=O)O: CC(=O)COC(=O)C=C(O)O, 33, 36
- CC(=O)COC(=O)CC(=O)O: CC(=O)COC(O)=CC(=O)O, 39, 42
- CC(=O)COC(=O)CC(=O)O: CC(O)=COC(O)=CC(=O)O, 73, 77
- CC(C)OC(=O)CC(=O)O: CC(C)OC(O)=CC(=O)O, 36, 39
- CC(C)OC(=O)CC(=O)O: CC(C)OC(=O)C=C(O)O, 33, 36